**Enthalpies of isomers (computed, isolated molecules, 298.15 K)**

C15H18OS (±1.1 kJ/mol)

isomer                            enthalpy above the lowest of these (kJ/mol)
C=C[C@@H](S/C=C/Oc1ccccc1)C1CCC1  0
C=C[C@@H](S/C=C\Oc1ccccc1)C1CCC1  1

C8H12FN3O5S (±3 kJ/mol)

isomer                                                 enthalpy above the lowest of these (kJ/mol)
NC(=O)[C@@H](F)S[C@]1(C(N)=O)CCO[C@H]([N+](=O)[O-])C1  0
CC(C)(Cc1c(F)noc1[N+](=O)[O-])CS(N)(=O)=O              259